## Calculated bond strengths of OCSSCc1ccc(F)cc1 (isolated molecules, 298.15 K, some bonds left out, from a machine-learned potential, ±0.02 eV)

bond: radicals formed, bond dissociation enthalpy (eV)
C-O: [OH] + [CH2]SSCc1ccc(F)cc1, 3.920
C-S: [CH2]O + Fc1ccc(CS[S])cc1, 2.542
S-S: OC[S] + Fc1ccc(C[S])cc1, 2.966
C-S: OCS[S] + [CH2]c1ccc(F)cc1, 2.133
C-C: [CH2]SSCO + Fc1cc[c]cc1, 4.309
C-F: OCSSCc1cc[c]cc1 + [F], 5.478
C-H: O[CH]SSCc1ccc(F)cc1 + [H], 3.884
C-H: OCSS[CH]c1ccc(F)cc1 + [H], 3.757
C-H: OCSSCc1[c]cc(F)cc1 + [H], 4.915
C-H: OCSSCc1c[c]c(F)cc1 + [H], 5.004